Proton affinities of CCc1cccc(N(C)C)c1 (calculated, isolated molecules, 298.15 K, machine-learned potential, ±2 kJ/mol)

ion formed,atom,proton affinity (kJ/mol)
CCc1cccc([NH+](C)C)c1,N,951